**Calculated bond dissociation enthalpies of CC(C)(CN)C1CNCC(CCN2CCCCCC2)C1 (gas phase, 298.15 K, from a machine-learned potential, ±0.7 kcal/mol)**

bond,radicals formed,bond dissociation enthalpy (kcal/mol)
C-H,[CH2]C(C)(CN)C1CNCC(CCN2CCCCCC2)C1 + [H],101.8
C-H,CC(C)(CN)C1CNCC(CCN2C[CH]CCCC2)C1 + [H],99.3
C-H,CC(C)(CN)C1CNC[C](CCN2CCCCCC2)C1 + [H],98.7
N-H,CC(C)(C[NH])C1CNCC(CCN2CCCCCC2)C1 + [H],98.6
C-H,CC(C)(CN)C1CNCC([CH]CN2CCCCCC2)C1 + [H],98.5
C-H,CC(C)(CN)C1[CH]C(CCN2CCCCCC2)CNC1 + [H],98.4
C-H,CC(C)(CN)C1CNCC(CCN2CC[CH]CCC2)C1 + [H],98.0
C-H,CC(C)(CN)[C]1CNCC(CCN2CCCCCC2)C1 + [H],96.5
N-H,CC(C)(CN)C1C[N]CC(CCN2CCCCCC2)C1 + [H],94.5
C-H,CC(C)(CN)C1CN[CH]C(CCN2CCCCCC2)C1 + [H],93.0
C-H,CC(C)([CH]N)C1CNCC(CCN2CCCCCC2)C1 + [H],91.7
C-H,CC(C)(CN)C1CNCC(CCN2[CH]CCCCC2)C1 + [H],90.3
C-H,CC(C)(CN)C1CNCC(C[CH]N2CCCCCC2)C1 + [H],90.1
C-H,CC(C)(CN)C1[CH]NCC(CCN2CCCCCC2)C1 + [H],90.0
C-C,CC(C)(CN)C1C[CH]CNC1 + [CH2]CN1CCCCCC1,88.3
C-C,[CH3] + C[C](CN)C1CNCC(CCN2CCCCCC2)C1,84.8
C-N,[CH2]C(C)(C)C1CNCC(CCN2CCCCCC2)C1 + [NH2],84.0
C-C,C[C](C)CN + [CH]1CNCC(CCN2CCCCCC2)C1,83.7
C-C,[CH2]C1CNCC(C(C)(C)CN)C1 + [CH2]N1CCCCCC1,79.1
C-N,[CH2]CC1CNCC(C(C)(C)CN)C1 + C1CCC[N]CC1,77.6
C-C,C[C](C)C1CNCC(CCN2CCCCCC2)C1 + [CH2]N,77.0